Computed effects of one substituent (gas phase, 298.15 K, machine-learned potential, ±2 kJ/mol):

Bond dissociation enthalpy:

| substituent | molecule | product | bond dissociation enthalpy (kJ/mol) |
| --- | --- | --- | --- |
| 2-oxopropyl | COCc1cccc(CC(C)=O)c1 | COCc1[c]ccc(CC(C)=O)c1 + [H] | 473 |
| methyl | COCc1cccc(C)c1 | COCc1[c]ccc(C)c1 + [H] | 473 |
| phosphono | COCc1cccc(P(=O)(O)O)c1 | COCc1[c]ccc(P(=O)(O)O)c1 + [H] | 473 |
| nitroamino | COCc1cccc(N[N+](=O)[O-])c1 | COCc1[c]ccc(N[N+](=O)[O-])c1 + [H] | 474 |
| diazomethyl | COCc1cccc(C=[N+]=[N-])c1 | COCc1[c]ccc(C=[N+]=[N-])c1 + [H] | 474 |
| hydroperoxy | COCc1cccc(OO)c1 | COCc1[c]ccc(OO)c1 + [H] | 476 |
| trifluoromethoxy | COCc1cccc(OC(F)(F)F)c1 | COCc1[c]ccc(OC(F)(F)F)c1 + [H] | 476 |
| methylperoxy | COCc1cccc(OOC)c1 | COCc1[c]ccc(OOC)c1 + [H] | 476 |

| substituent | molecule | product | bond dissociation enthalpy (kJ/mol) |
| --- | --- | --- | --- |
| tert-butyl | CC(C)(C)c1ccc(OS(=O)(=O)O)cc1 | CC(C)(C)c1c[c]c(OS(=O)(=O)O)cc1 + [H] | 481 |
| hydroxymethyl | O=S(=O)(O)Oc1ccc(CO)cc1 | O=S(=O)(O)Oc1[c]cc(CO)cc1 + [H] | 482 |
| aminomethyl | NCc1ccc(OS(=O)(=O)O)cc1 | NCc1c[c]c(OS(=O)(=O)O)cc1 + [H] | 482 |
| carboxy | O=C(O)c1ccc(OS(=O)(=O)O)cc1 | O=C(O)c1c[c]c(OS(=O)(=O)O)cc1 + [H] | 482 |
| H | sulfooxybenzene (O=S(=O)(O)Oc1ccccc1) | O=S(=O)(O)Oc1[c]cccc1 + [H] | 483 |
| ethynyl | C#Cc1ccc(OS(=O)(=O)O)cc1 | C#Cc1c[c]c(OS(=O)(=O)O)cc1 + [H] | 483 |
| trifluoromethyl | O=S(=O)(O)Oc1ccc(C(F)(F)F)cc1 | O=S(=O)(O)Oc1[c]cc(C(F)(F)F)cc1 + [H] | 484 |
| acetoxy | CC(=O)Oc1ccc(OS(=O)(=O)O)cc1 | CC(=O)Oc1c[c]c(OS(=O)(=O)O)cc1 + [H] | 485 |

Proton affinity:

| substituent | molecule | product | proton affinity (kJ/mol) |
| --- | --- | --- | --- |
| cyano | C#CCOC(=O)C(O)C#N | C#CCOC(=[OH+])C(O)C#N | 779 |
| nitro | C#CCOC(=O)C(O)[N+](=O)[O-] | C#CCOC(=[OH+])C(O)[N+](=O)[O-] | 784 |
| fluoro | C#CCOC(=O)C(O)F | C#CCOC(=[OH+])C(O)F | 794 |
| trifluoromethyl | C#CCOC(=O)C(O)C(F)(F)F | C#CCOC(=[OH+])C(O)C(F)(F)F | 798 |
| chloro | C#CCOC(=O)C(O)Cl | C#CCOC(=[OH+])C(O)Cl | 801 |
| bromo | C#CCOC(=O)C(O)Br | C#CCOC(=[OH+])C(O)Br | 804 |
| hydroxy | C#CCOC(=O)C(O)O | C#CCOC(=[OH+])C(O)O | 820 |
| methylsulfonyl | C#CCOC(=O)C(O)S(C)(=O)=O | C#CCOC(=[OH+])C(O)S(C)(=O)=O | 822 |
| formyl | C#CCOC(=O)C(O)C=O | C#CCOC(=[OH+])C(O)C=O | 824 |
| mercapto | C#CCOC(=O)C(O)S | C#CCOC(=[OH+])C(O)S | 825 |
| carboxy | C#CCOC(=O)C(O)C(=O)O | C#CCOC(=[OH+])C(O)C(=O)O | 828 |
| ethynyl | C#CCOC(=O)C(O)C#C | C#CCOC(=[OH+])C(O)C#C | 828 |
| H | C#CCOC(=O)CO | C#CCOC(=[OH+])CO | 829 |
| methoxy | C#CCOC(=O)C(O)OC | C#CCOC(=[OH+])C(O)OC | 829 |
| methylthio | C#CCOC(=O)C(O)SC | C#CCOC(=[OH+])C(O)SC | 835 |
| acetoxy | C#CCOC(=O)C(O)OC(C)=O | C#CCOC(=[OH+])C(O)OC(C)=O | 835 |
| hydroxymethyl | C#CCOC(=O)C(O)CO | C#CCOC(=[OH+])C(O)CO | 837 |
| acetyl | C#CCOC(=O)C(O)C(C)=O | C#CCOC(=[OH+])C(O)C(C)=O | 838 |
| vinyl | C#CCOC(=O)C(O)C=C | C#CCOC(=[OH+])C(O)C=C | 840 |
| methyl | C#CCOC(=O)C(C)O | C#CCOC(=[OH+])C(C)O | 840 |
| amino | C#CCOC(=O)C(N)O | C#CCOC(=[OH+])C(N)O | 843 |
| methoxycarbonyl | C#CCOC(=O)C(O)C(=O)OC | C#CCOC(=[OH+])C(O)C(=O)OC | 844 |
| ethyl | C#CCOC(=O)C(O)CC | C#CCOC(=[OH+])C(O)CC | 845 |
| dimethylamino | C#CCOC(=O)C(O)N(C)C | C#CCOC(=[OH+])C(O)N(C)C | 849 |
| isopropyl | C#CCOC(=O)C(O)C(C)C | C#CCOC(=[OH+])C(O)C(C)C | 849 |
| cyclopropyl | C#CCOC(=O)C(O)C1CC1 | C#CCOC(=[OH+])C(O)C1CC1 | 850 |
| phenyl | C#CCOC(=O)C(O)c1ccccc1 | C#CCOC(=[OH+])C(O)c1ccccc1 | 853 |
| tert-butyl | C#CCOC(=O)C(O)C(C)(C)C | C#CCOC(=[OH+])C(O)C(C)(C)C | 853 |
| benzyl | C#CCOC(=O)C(O)Cc1ccccc1 | C#CCOC(=[OH+])C(O)Cc1ccccc1 | 855 |